**Conformers (calculated, isolated molecules, atoms numbered as in the SMILES, hydrogens last, ±0.4 kJ/mol)**

CNc1ccnnc1C#C[C@H](c1ccncn1)S(N)(=O)=O:

conformer	shape	relative energy (kJ/mol)
1	C1-N2-C3-C4 2°; C10-C11-C12-C13 -4°; C10-C11-S18-N19 -162°; C11-S18-N19-H32 77°; hydrogen bond N2-H···O21 2.18 Å; hydrogen bond N19-H···N17 2.25 Å	0.00
2	C1-N2-C3-C4 -11°; C10-C11-C12-C13 116°; C10-C11-S18-N19 57°; C11-S18-N19-H32 52°; hydrogen bond N2-H···O20 2.17 Å; hydrogen bond N19-H···N17 2.23 Å	1.97
3	C1-N2-C3-C4 -9°; C10-C11-C12-C13 111°; C10-C11-S18-N19 58°; C11-S18-N19-H32 51°; hydrogen bond N2-H···O20 2.18 Å; hydrogen bond N19-H···N17 2.20 Å	2.02
4	C1-N2-C3-C4 -10°; C10-C11-C12-C13 -31°; C10-C11-S18-N19 62°; C11-S18-N19-H32 -105°; hydrogen bond N2-H···O20 2.16 Å	11.40
5	C1-N2-C3-C4 6°; C10-C11-C12-C13 -40°; C10-C11-S18-N19 -67°; C11-S18-N19-H32 -121°; hydrogen bond N2-H···O21 2.12 Å	12.36

CNc1ccnnc1CO[C@H]1[C@H](SCF)O[C@@]1(N)C#N:

conformer	shape	relative energy (kJ/mol)
1	C1-N2-C3-C4 11°; N7-C8-C9-O10 -111°; C8-C9-O10-C11 62°; C9-O10-C11-C12 154°; C11-C12-S13-C14 171°	0.00
2	C1-N2-C3-C4 10°; N7-C8-C9-O10 -132°; C8-C9-O10-C11 179°; C9-O10-C11-C12 66°; C11-C12-S13-C14 175°; hydrogen bond N2-H···O10 2.06 Å	12.44
3	C1-N2-C3-C4 -7°; N7-C8-C9-O10 116°; C8-C9-O10-C11 -174°; C9-O10-C11-C12 174°; C11-C12-S13-C14 97°	12.86
4	C1-N2-C3-C4 -6°; N7-C8-C9-O10 115°; C8-C9-O10-C11 -172°; C9-O10-C11-C12 167°; C11-C12-S13-C14 80°	30.74
5	C1-N2-C3-C4 10°; N7-C8-C9-O10 -131°; C8-C9-O10-C11 -179°; C9-O10-C11-C12 172°; C11-C12-S13-C14 160°; hydrogen bond N2-H···O10 2.06 Å	33.41

CNc1ccnnc1CO[C@H]1[C@@H](SCF)O[C@]1(N)C#N:

conformer	shape	relative energy (kJ/mol)
1	C1-N2-C3-C4 10°; N7-C8-C9-O10 -131°; C8-C9-O10-C11 54°; C9-O10-C11-C12 119°; C11-C12-S13-C14 -93°; hydrogen bond N2-H···O10 2.10 Å	0.00
2	C1-N2-C3-C4 8°; N7-C8-C9-O10 -116°; C8-C9-O10-C11 174°; C9-O10-C11-C12 107°; C11-C12-S13-C14 -103°	7.15
3	C1-N2-C3-C4 10°; N7-C8-C9-O10 -125°; C8-C9-O10-C11 65°; C9-O10-C11-C12 92°; C11-C12-S13-C14 167°; hydrogen bond N2-H···O10 2.14 Å	10.19
4	C1-N2-C3-C4 10°; N7-C8-C9-O10 -122°; C8-C9-O10-C11 -170°; C9-O10-C11-C12 -179°; C11-C12-S13-C14 -72°; hydrogen bond N2-H···O10 2.17 Å	15.43
5	C1-N2-C3-C4 9°; N7-C8-C9-O10 -7°; C8-C9-O10-C11 155°; C9-O10-C11-C12 -177°; C11-C12-S13-C14 47°	20.84

CNc1ccnnc1CO[C@H]1[C@@H](SCF)O[C@@]1(N)C#N:

conformer	shape	relative energy (kJ/mol)
1	C1-N2-C3-C4 10°; N7-C8-C9-O10 -110°; C8-C9-O10-C11 62°; C9-O10-C11-C12 154°; C11-C12-S13-C14 166°	0.00
2	C1-N2-C3-C4 10°; N7-C8-C9-O10 -110°; C8-C9-O10-C11 62°; C9-O10-C11-C12 154°; C11-C12-S13-C14 -176°	7.18
3	C1-N2-C3-C4 11°; N7-C8-C9-O10 -112°; C8-C9-O10-C11 74°; C9-O10-C11-C12 168°; C11-C12-S13-C14 -84°	13.05
4	C1-N2-C3-C4 -9°; N7-C8-C9-O10 128°; C8-C9-O10-C11 -68°; C9-O10-C11-C12 158°; C11-C12-S13-C14 61°; hydrogen bond N2-H···O10 2.08 Å	18.17
5	C1-N2-C3-C4 -9°; N7-C8-C9-O10 -14°; C8-C9-O10-C11 67°; C9-O10-C11-C12 142°; C11-C12-S13-C14 174°; hydrogen bond N18-H···N7 2.29 Å	31.76